## Calculated electron affinities of radicals (gas phase, 298.15 K, ±2 kJ/mol)

{"radical": "[NH]Cc1ccc2nc(Cl)[nH]c2c1", "anion": "[NH-]Cc1ccc2nc(Cl)[nH]c2c1", "electron_affinity_kj_per_mol": 115}
{"radical": "CC([O])=Cc1ccccc1", "anion": "CC([O-])=Cc1ccccc1", "electron_affinity_kj_per_mol": 199}
{"radical": "O=C[CH]C=Cc1ccc(F)cc1", "anion": "O=C[CH-]C=Cc1ccc(F)cc1", "electron_affinity_kj_per_mol": 207}
{"radical": "C=CC=C(C(=O)C#N)c1ccc([NH])cc1", "anion": "C=CC=C(C(=O)C#N)c1ccc([NH-])cc1", "electron_affinity_kj_per_mol": 227}
{"radical": "[CH2]S(=O)C(N)(O)Cc1ccncc1", "anion": "[CH2-]S(=O)C(N)(O)Cc1ccncc1", "electron_affinity_kj_per_mol": 228}
{"radical": "[CH2]S(=O)(=O)CC(=O)c1cccc(C=C)c1", "anion": "C=Cc1cccc(C(=O)CS([CH2-])(=O)=O)c1", "electron_affinity_kj_per_mol": 252}
{"radical": "N#CCS(=O)(=O)NC[S]", "anion": "N#CCS(=O)(=O)NC[S-]", "electron_affinity_kj_per_mol": 309}
{"radical": "N#C[CH]S(=O)(=O)NCS", "anion": "N#C[CH-]S(=O)(=O)NCS", "electron_affinity_kj_per_mol": 322}
{"radical": "C=Cc1cccc(C(=O)[CH]S(C)(=O)=O)c1", "anion": "C=Cc1cccc(C(=O)[CH-]S(C)(=O)=O)c1", "electron_affinity_kj_per_mol": 324}
{"radical": "NCc1ccc2c(c1)[N]C(Cl)=N2", "anion": "NCc1ccc2nc(Cl)[n-]c2c1", "electron_affinity_kj_per_mol": 335}
{"radical": "[C]#Cc1ccc2ccc(C=O)nc2c1", "anion": "[C-]#Cc1ccc2ccc(C=O)nc2c1", "electron_affinity_kj_per_mol": 348}
{"radical": "N#CCS(=O)(=O)[N]CS", "anion": "N#CCS(=O)(=O)[N-]CS", "electron_affinity_kj_per_mol": 371}
{"radical": "[O]P(=O)(O)OC=CCF", "anion": "O=P([O-])(O)OC=CCF", "electron_affinity_kj_per_mol": 466}